**Enthalpies of isomers (calculated, isolated molecules, 298.15 K)**

C8H16BNO4 (±3 kJ/mol)

isomer	enthalpy above the lowest of these (kJ/mol)
CO/C=C/[C@@H]1NC[C@@H](B(O)O)CCO1	199.9
OB(O)ON[C@@H]1CCO[C@@H]2CCC[C@H]12	99.3
C[C@@H]1CCN[C@@H](B(O)OC(=O)O)CC1	23.4
CO[C@@H]1C[C@H](B(O)O)C[C@@H](C(N)=O)C1	17.9
CCO[C@@H]1CC[C@H](B(O)OC(N)=O)C1	0.0

C7H11NO3 (±0.9 kJ/mol)

isomer	enthalpy above the lowest of these (kJ/mol)
NC(=O)[C@@H]1CCC[C@@H](C=O)O1	4.3
NC(=O)[C@@H]1CCC[C@H](C=O)O1	0.0

C9H9NO3S (±3 kJ/mol)

isomer	enthalpy above the lowest of these (kJ/mol)
C=C[C@@]1(O)CCc2c([N+](=O)[O-])csc21	426.9
CS(=O)(=O)c1cc(C2CC2)oc1C#N	304.5
C=Cc1cc(S(C)(=O)=O)cc(C=O)n1	202.3
O=CN(C(=O)c1ccco1)[C@@H]1CCS1	194.5
COc1ccc(C#N)cc1S(C)(=O)=O	188.5
CS(=O)(=O)c1cc2ccc(N)cc2o1	148.6
O=C(c1ccncc1)[C@@]1(O)OCCS1	142.0
CC(=O)Oc1cccc(S)c1C(N)=O	0.0

C8H4ClFO2 (±2 kJ/mol)

isomer	enthalpy above the lowest of these (kJ/mol)
O=C(Cl)C(=O)c1ccc(F)cc1	24.2
O=C(F)C(=O)c1ccc(Cl)cc1	0.0

C11H10F2 (±2 kJ/mol)

isomer	enthalpy above the lowest of these (kJ/mol)
FC(F)C1=C[C@@H]1Cc1ccccc1	181.8
Cc1ccc(CC#CC(F)F)cc1	105.7
FCCC=C=Cc1ccc(F)cc1	105.1
FC(F)CC=C=Cc1ccccc1	70.9
FC(F)[C@@H]1C=C(c2ccccc2)C1	45.2
C=C(/C=C/C(F)F)c1ccccc1	26.7
C=C(/C=C/c1ccccc1)C(F)F	21.7
FC1=CCC[C@@H]1c1ccc(F)cc1	0.0

C5H6BF3O3 (±2 kJ/mol)

isomer	enthalpy above the lowest of these (kJ/mol)
OB(O)/C=C/C=C/OC(F)(F)F	57.0
C=C(/C=C/B(O)O)OC(F)(F)F	55.4
O=C(/C=C/B(O)O)CC(F)(F)F	12.9
O=C(/C=C/C(F)(F)F)CB(O)O	0.0

C16H17FN4O3 (±4 kJ/mol)

isomer	enthalpy above the lowest of these (kJ/mol)
CC(=O)c1c([C@@H](CC[C@@H]2Cc3cc[nH]c3C2)[N+](=O)[O-])cnnc1F	391.6
O=C(NCCO)c1ncnc(CO[C@@H]2CCc3cccnc32)c1F	39.6
N#CN1C[C@@H](C(=O)OC(=O)[C@@H]2CCCc3nccnc3C2)C[C@@H]1F	0.0

C10H8F2N2 (±3 kJ/mol)

isomer	enthalpy above the lowest of these (kJ/mol)
Cc1ccc2c(C(F)F)cnnc2c1	98.7
Cc1ccc2cncnc2c1C(F)F	0.0